Proton affinities (computed, isolated molecules, 298.15 K, ±0.4 kcal/mol):

C1CO1 (ethylene oxide):

{"ion_formed": "C1C[OH+]1", "atom": "O", "proton_affinity_kcal_per_mol": 183.6}

C1OC1C1CO1 (oxiranyloxirane):

{"ion_formed": "C1OC1C1C[OH+]1", "atom": "O", "proton_affinity_kcal_per_mol": 193.6}

CC(=O)C1CO1 (acetyloxirane):

{"ion_formed": "CC(=[OH+])C1CO1", "atom": "O", "proton_affinity_kcal_per_mol": 196.6}
{"ion_formed": "CC(=O)C1C[OH+]1", "atom": "O", "proton_affinity_kcal_per_mol": 190.7}

CC(C)(C)C1CO1 (tert-butyloxirane):

{"ion_formed": "CC(C)(C)C1C[OH+]1", "atom": "O", "proton_affinity_kcal_per_mol": 194.8}

CC1CO1 (methyloxirane):

{"ion_formed": "CC1C[OH+]1", "atom": "O", "proton_affinity_kcal_per_mol": 190.2}

CN(C)C1CO1 (dimethylaminooxirane):

{"ion_formed": "C[NH+](C)C1CO1", "atom": "N", "proton_affinity_kcal_per_mol": 221.2}